Distorted molecules, calculated positions (bohr), relaxed positions (bohr), forces (hartree/bohr, ±0.00018) and work on the way back, half of force times distance (hartree). Atoms in the order of the SMILES, hydrogens last

CN(C)C/C=C\c1ccco1

24
positions, relaxed positions, forces, work
C 2.184 3.242 3.055 2.245 3.235 3.095 0.0213 0.0069 -0.0017 0.0006
N 1.163 2.649 0.593 1.255 2.615 0.616 0.0174 -0.0206 0.0050 0.0012
C 1.523 4.701 -1.120 1.505 4.767 -1.070 -0.0595 0.0375 0.0180 0.0022
C 2.579 0.429 -0.320 2.593 0.415 -0.382 -0.0199 0.0016 -0.0244 0.0006
C 1.685 -0.382 -2.923 1.632 -0.469 -2.897 -0.0891 -0.0682 0.0912 0.0065
C -0.332 -2.055 -3.216 -0.359 -2.003 -3.229 0.0424 0.0453 0.0003 0.0006
C -1.942 -2.862 -1.201 -1.982 -2.968 -1.253 -0.0089 -0.0411 -0.0323 0.0032
C -2.516 -2.217 1.130 -2.612 -2.187 1.123 -0.0397 -0.0289 0.0449 0.0013
C -4.320 -4.240 2.140 -4.353 -4.007 2.088 0.0397 0.0644 -0.0094 0.0071
C -4.640 -5.824 0.249 -4.666 -5.747 0.235 0.0079 -0.0037 -0.0306 0.0000
O -3.225 -5.059 -1.828 -3.254 -5.149 -1.819 -0.0128 -0.0211 0.0047 0.0012
H 1.163 4.772 3.935 1.226 4.847 3.866 -0.0003 0.0092 -0.0010 0.0004
H 1.972 1.645 4.291 1.993 1.634 4.364 0.0002 -0.0102 0.0046 0.0002
H 4.289 3.686 2.930 4.274 3.706 3.042 -0.0211 -0.0005 0.0041 0.0004
H 0.603 4.319 -2.908 0.677 4.322 -2.898 0.0062 -0.0022 -0.0049 0.0002
H 3.375 5.367 -1.258 3.496 5.309 -1.358 0.0398 0.0033 -0.0097 0.0028
H 0.477 6.407 -0.315 0.504 6.378 -0.276 0.0087 -0.0202 -0.0095 0.0002
H 4.588 0.698 -0.485 4.630 0.826 -0.541 0.0155 0.0133 0.0033 0.0011
H 2.346 -1.057 1.053 2.375 -1.109 0.994 -0.0058 -0.0087 0.0023 0.0001
H 2.588 0.057 -4.460 2.659 0.125 -4.564 0.0555 0.0284 -0.0820 0.0072
H -0.732 -2.768 -5.092 -0.825 -2.631 -5.119 -0.0030 -0.0001 0.0020 0.0001
H -1.983 -0.506 1.954 -1.969 -0.460 1.986 0.0067 0.0190 0.0160 0.0007
H -5.272 -4.101 3.877 -5.264 -4.009 3.906 -0.0072 -0.0045 0.0173 0.0000
H -5.853 -7.458 0.115 -5.780 -7.438 0.085 0.0059 0.0009 -0.0083 0.0003

Sum of the work: 0.0382 hartree. Energy above the relaxed shape: 0.0378 hartree

N#C/C(=C\N)C1CC1

16
positions, relaxed positions, forces, work
N 2.272 -3.023 -4.267 2.040 -3.055 -4.620 0.1374 -0.1185 -0.1702 0.0160
C 1.085 -2.044 -2.938 1.104 -2.147 -2.856 -0.1333 0.1312 0.1956 0.0000
C -0.070 -0.704 -0.631 -0.163 -0.995 -0.772 -0.0629 -0.0556 -0.1655 0.0227
C -2.790 -0.589 -1.202 -2.584 -0.263 -1.122 0.1364 0.0629 0.1525 0.0304
N -4.080 -0.838 -3.228 -3.971 -0.634 -3.267 -0.0639 0.0070 -0.0461 -0.0019
C 1.671 -0.557 1.372 1.214 -0.720 1.659 -0.0847 -0.0506 0.1215 0.0409
C 0.430 1.613 3.126 0.799 1.583 3.266 0.1014 -0.0284 -0.0409 0.0163
C 3.501 1.385 2.008 3.264 1.234 1.897 -0.2266 0.0405 -0.0831 0.0284
H -3.447 0.655 0.282 -3.582 0.619 0.427 -0.0261 -0.0087 0.0056 0.0023
H -2.971 -0.975 -4.671 -3.041 -1.174 -4.838 0.0185 -0.0122 -0.0456 0.0044
H -5.341 0.622 -3.434 -5.465 0.492 -3.556 0.0049 -0.0173 -0.0023 0.0010
H 1.501 -2.550 2.572 1.550 -2.464 2.673 0.0197 0.0518 -0.0286 0.0013
H -0.664 3.142 2.590 -0.465 3.019 2.561 -0.0143 0.0231 -0.0316 -0.0024
H 0.390 1.476 5.027 0.778 1.335 5.290 0.0042 -0.0183 0.0600 0.0100
H 4.864 0.887 2.874 4.913 0.754 2.993 0.1724 -0.0589 0.1275 0.0157
H 3.795 2.233 0.339 3.606 2.416 0.270 0.0170 0.0518 -0.0491 0.0048

Sum of the work: 0.1899 hartree. Energy above the relaxed shape: 0.1941 hartree